Tautomers (computed, isolated molecules, 298.15 K, ±3 kJ/mol)

tautomer A	tautomer B	ΔH (A to B) (kJ/mol)	ΔG (A to B) (kJ/mol)	B at equilibrium (%)
C=C(O)CCC(=O)Oc1ccccc1	CC(=O)CCC(=O)Oc1ccccc1	-56	-58	>99
C=C(O)CC=C(O)Oc1ccccc1	CC(=O)CCC(=O)Oc1ccccc1	-152	-156	>99
CC(=O)CC=C(O)Oc1ccccc1	CC(=O)CCC(=O)Oc1ccccc1	-93	-96	>99
CC(O)=CC=C(O)Oc1ccccc1	CC(=O)CCC(=O)Oc1ccccc1	-133	-136	>99
CC(=O)OC=C(O)Oc1ccccc1	CC(=O)OCC(=O)Oc1ccccc1	-104	-105	>99
C=C(O)OC=C(O)Oc1ccccc1	CC(=O)OCC(=O)Oc1ccccc1	-219	-219	>99
C=C(O)OCC(=O)Oc1ccccc1	CC(=O)OCC(=O)Oc1ccccc1	-114	-118	>99
CC(C)(C)C=C(O)Oc1ccccc1	CC(C)(C)CC(=O)Oc1ccccc1	-108	-109	>99
CN(C)C=C(O)Oc1ccccc1	CN(C)CC(=O)Oc1ccccc1	-82	-83	>99
COC=C(O)Oc1ccccc1	COCC(=O)Oc1ccccc1	-92	-92	>99
CP(C)C=C(O)Oc1ccccc1	CP(C)CC(=O)Oc1ccccc1	-88	-87	>99